Calculated reaction enthalpies from bond strengths (isolated molecules, 298.15 K, bond dissociation enthalpies in kcal/mol, from a machine-learned potential, ±0.5 kcal/mol)

C#CC(=S)CC(=O)OC + BrBr -> COC(=O)CC(=S)Br + C#CBr
Broken: C-C in C#CC(=S)CC(=O)OC 118.9, Br-Br in BrBr 46.0
Formed: C-Br in COC(=O)CC(=S)Br 64.9, C-Br in C#CBr 95.3
ΔH = 164.9 - 160.2 = 4.7 kcal/mol

C#CC(=S)CCCl + CCl -> C#CC(=S)CC + ClCCl
Broken: C-C in C#CC(=S)CCCl 70.1, C-Cl in CCl 83.6
Formed: C-C in C#CC(=S)CC 72.4, C-Cl in ClCCl 78.8
ΔH = 153.7 - 151.2 = 2.5 kcal/mol

C=C(C)C(C)=S + ClCl -> CC(=S)Cl + C=C(C)Cl
Broken: C-C in C=C(C)C(C)=S 95.4, Cl-Cl in ClCl 57.8
Formed: C-Cl in CC(=S)Cl 79.4, C-Cl in C=C(C)Cl 94.0
ΔH = 153.2 - 173.4 = -20.2 kcal/mol

C=C(C)CC([SiH3])=S + Cl -> C=C(CCl)CC([SiH3])=S + [H][H]
Broken: C-H in C=C(C)CC([SiH3])=S 88.9, Cl-H in Cl 103.0
Formed: C-Cl in C=C(CCl)CC([SiH3])=S 70.5, H-H in [H][H] 104.1
ΔH = 191.9 - 174.6 = 17.3 kcal/mol